## Heats of reaction, calculated (isolated molecules, 298.15 K, from a machine-learned potential, ±3 kJ/mol)

reaction	ΔH (kJ/mol)	ΔG (kJ/mol)
O=CCCCc1ccncc1 + chlorine, ClCl → O=CCCC(Cl)c1ccncc1 + hydrogen chloride, Cl	-123	-120
O=CCCCc1ccncc1 + chlorine, ClCl → O=CCCCc1ccncc1Cl + hydrogen chloride, Cl	-123	-120
O=CCCCc1ccncc1 + methane, C → acetaldehyde, CC=O + CCCc1ccncc1	12	0
O=CCCCc1ccncc1 + chlorine, ClCl → O=CCCCc1ccnc(Cl)c1 + hydrogen chloride, Cl	-130	-127